## Computed proton affinities (gas phase, 298.15 K, machine-learned potential, ±2 kJ/mol)

### CC(=O)OCC(C)CN(C)C

ion formed: atom; proton affinity (kJ/mol)
CC(=O)OCC(C)C[NH+](C)C: N; 998.1

### C=CCC=CC(=O)CC(N)=O

C=CCC=CC(=O)CC(N)=[OH+]: O; 918.3

### CC(C)(C)C1CS1

CC(C)(C)C1C[SH+]1: S; 842.6

### CN(COCc1ccnnc1)C(O)n1nnc([N+](=O)[O-])n1

CN(COCc1ccn[nH+]c1)C(O)n1nnc([N+](=O)[O-])n1: N; 970.3
CN(COCc1cc[nH+]nc1)C(O)n1nnc([N+](=O)[O-])n1: N; 953.6
C[NH+](COCc1ccnnc1)C(O)n1nnc([N+](=O)[O-])n1: N; 856.7
CN(COCc1ccnnc1)C(O)n1n[nH+]c([N+](=O)[O-])n1: N; 851.8
CN(C[OH+]Cc1ccnnc1)C(O)n1nnc([N+](=O)[O-])n1: O; 829.6
CN(COCc1ccnnc1)C(O)n1nnc([N+](=O)[O-])[nH+]1: N; 821.9

### Nc1cccc(CC[N+](=O)[O-])c1

[NH3+]c1cccc(CC[N+](=O)[O-])c1: N; 881.7

### OCCNNc1scc(O)c1CNO

OCCNNc1scc(O)c1C[NH2+]O: N; 976.6
OCC[NH2+]Nc1scc(O)c1CNO: N; 962.7
OCCN[NH2+]c1scc(O)c1CNO: N; 956.9

### C=CCNc1cccc(C2CC2)c1

C=CC[NH2+]c1cccc(C2CC2)c1: N; 934.4

### O=C1C=CC=CC1Cl

[OH+]=C1C=CC=CC1Cl: O; 849.1

### CCC(N)C(=O)OCC(N)=O

CCC([NH3+])C(=O)OCC(N)=O: N; 956.9
CCC(N)C(=[OH+])OCC(N)=O: O; 899.6

### N#CCCC=N

N#CCCC=[NH2+]: N; 884.1
N=CCCC#[NH+]: N; 824.3

### CC(=O)CSSCCCl

CC(=[OH+])CSSCCCl: O; 869.1
CC(=O)C[SH+]SCCCl: S; 804.0

### CS(=O)C=CC=CN

CS(=[OH+])C=CC=CN: O; 951.8
CS(=O)C=CC=C[NH3+]: N; 924.0